**Calculated bond dissociation enthalpies (isolated molecules, 298.15 K, machine-learned potential, ±2 kJ/mol)**

**COC(=O)CS(=O)(=O)NCS**

bond: radicals formed, bond dissociation enthalpy (kJ/mol)
C-S: [CH2]C(=O)OC + O=[S](=O)NCS, 294
C-S: [CH2]NS(=O)(=O)CC(=O)OC + [SH] (sulfanyl radical), 294
N-S: COC(=O)C[S](=O)=O + [NH]CS, 322
C-N: COC(=O)CS([NH])(=O)=O + [CH2]S, 359
S-H: COC(=O)CS(=O)(=O)NC[S] + [H] (hydrogen atom), 366
C-O: [CH3] (methyl radical) + [O]C(=O)CS(=O)(=O)NCS, 382
C-H: COC(=O)CS(=O)(=O)N[CH]S + [H] (hydrogen atom), 391
C-C: CO[C]=O + [CH2]S(=O)(=O)NCS, 394
C-H: COC(=O)[CH]S(=O)(=O)NCS + [H] (hydrogen atom), 410
C-H: [CH2]OC(=O)CS(=O)(=O)NCS + [H] (hydrogen atom), 420
C-O: C[O] (methoxy radical) + O=[C]CS(=O)(=O)NCS, 427
N-H: COC(=O)CS(=O)(=O)[N]CS + [H] (hydrogen atom), 436

**COC(=O)CS(=O)(=O)NCS(C)(=O)=O**

C-S: [CH2]NS(=O)(=O)CC(=O)OC + C[S](=O)=O, 280
C-S: [CH2]C(=O)OC + CS(=O)(=O)CN[S](=O)=O, 297
C-S: COC(=O)CS(=O)(=O)NC[S](=O)=O + [CH3] (methyl radical), 302
N-S: COC(=O)C[S](=O)=O + CS(=O)(=O)C[NH], 326
C-O: [CH3] (methyl radical) + CS(=O)(=O)CNS(=O)(=O)CC([O])=O, 381
C-N: COC(=O)CS([NH])(=O)=O + [CH2]S(C)(=O)=O, 394
C-C: CO[C]=O + [CH2]S(=O)(=O)NCS(C)(=O)=O, 395
C-H: COC(=O)CS(=O)(=O)N[CH]S(C)(=O)=O + [H] (hydrogen atom), 402
C-H: COC(=O)[CH]S(=O)(=O)NCS(C)(=O)=O + [H] (hydrogen atom), 413
C-H: [CH2]OC(=O)CS(=O)(=O)NCS(C)(=O)=O + [H] (hydrogen atom), 425
C-O: C[O] (methoxy radical) + CS(=O)(=O)CNS(=O)(=O)C[C]=O, 427
C-H: [CH2]S(=O)(=O)CNS(=O)(=O)CC(=O)OC + [H] (hydrogen atom), 438
N-H: COC(=O)CS(=O)(=O)[N]CS(C)(=O)=O + [H] (hydrogen atom), 446

**COC(=O)CS(=O)(=O)NCc1ccccc1**

C-S: [CH2]C(=O)OC + O=[S](=O)NCc1ccccc1, 293
N-S: COC(=O)C[S](=O)=O + [NH]Cc1ccccc1, 333
C-N: COC(=O)CS([NH])(=O)=O + [CH2]c1ccccc1 (benzyl radical), 339
C-H: COC(=O)CS(=O)(=O)N[CH]c1ccccc1 + [H] (hydrogen atom), 355
C-O: [CH3] (methyl radical) + [O]C(=O)CS(=O)(=O)NCc1ccccc1, 378
C-C: CO[C]=O + [CH2]S(=O)(=O)NCc1ccccc1, 399
C-H: COC(=O)[CH]S(=O)(=O)NCc1ccccc1 + [H] (hydrogen atom), 410
C-C: [CH2]NS(=O)(=O)CC(=O)OC + [c]1ccccc1 (phenyl radical), 416
C-H: [CH2]OC(=O)CS(=O)(=O)NCc1ccccc1 + [H] (hydrogen atom), 419
C-O: C[O] (methoxy radical) + O=[C]CS(=O)(=O)NCc1ccccc1, 425
N-H: COC(=O)CS(=O)(=O)[N]Cc1ccccc1 + [H] (hydrogen atom), 443
C-H: COC(=O)CS(=O)(=O)NCc1c[c]ccc1 + [H] (hydrogen atom), 472
C-H: COC(=O)CS(=O)(=O)NCc1cc[c]cc1 + [H] (hydrogen atom), 473
C-H: COC(=O)CS(=O)(=O)NCc1[c]cccc1 + [H] (hydrogen atom), 473

**COCNS(=O)(=O)CC(=O)O**

C-S: COCN[S](=O)=O + [CH2]C(=O)O, 289
N-S: COC[NH] + O=C(O)C[S](=O)=O, 331
C-O: [CH3] (methyl radical) + [O]CNS(=O)(=O)CC(=O)O, 353
C-O: C[O] (methoxy radical) + [CH2]NS(=O)(=O)CC(=O)O, 358
C-C: [CH2]S(=O)(=O)NCOC + O=[C]O, 389
C-N: [CH2]OC + [NH]S(=O)(=O)CC(=O)O, 391
C-H: [CH2]OCNS(=O)(=O)CC(=O)O + [H] (hydrogen atom), 407
C-H: CO[CH]NS(=O)(=O)CC(=O)O + [H] (hydrogen atom), 409
C-H: COCNS(=O)(=O)[CH]C(=O)O + [H] (hydrogen atom), 414
N-H: COC[N]S(=O)(=O)CC(=O)O + [H] (hydrogen atom), 446
C-O: COCNS(=O)(=O)C[C]=O + [OH] (hydroxyl radical), 459
O-H: COCNS(=O)(=O)CC([O])=O + [H] (hydrogen atom), 467

**COCNS(=O)(=O)CC(C)(C)C**

C-S: COCN[S](=O)=O + [CH2]C(C)(C)C, 312
N-S: COC[NH] + CC(C)(C)C[S](=O)=O, 312
C-O: [CH3] (methyl radical) + CC(C)(C)CS(=O)(=O)NC[O], 352
C-C: COCNS(=O)(=O)C[C](C)C + [CH3] (methyl radical), 352
C-O: C[O] (methoxy radical) + [CH2]NS(=O)(=O)CC(C)(C)C, 355
C-C: [CH2]S(=O)(=O)NCOC + C[C](C)C (tert-butyl radical), 370
C-N: [CH2]OC + CC(C)(C)CS([NH])(=O)=O, 374
C-H: CO[CH]NS(=O)(=O)CC(C)(C)C + [H] (hydrogen atom), 398
C-H: [CH2]OCNS(=O)(=O)CC(C)(C)C + [H] (hydrogen atom), 406
C-H: COCNS(=O)(=O)[CH]C(C)(C)C + [H] (hydrogen atom), 415
C-H: [CH2]C(C)(C)CS(=O)(=O)NCOC + [H] (hydrogen atom), 426
N-H: COC[N]S(=O)(=O)CC(C)(C)C + [H] (hydrogen atom), 429

**COCNS(=O)(=O)CC(N)=O**

C-S: COCN[S](=O)=O + [CH2]C(N)=O, 303
N-S: COC[NH] + NC(=O)C[S](=O)=O, 327
C-O: [CH3] (methyl radical) + NC(=O)CS(=O)(=O)NC[O], 356
C-O: C[O] (methoxy radical) + [CH2]NS(=O)(=O)CC(N)=O, 360
C-C: [CH2]S(=O)(=O)NCOC + N[C]=O, 378
C-N: [CH2]OC + [NH]S(=O)(=O)CC(N)=O, 388
C-H: CO[CH]NS(=O)(=O)CC(N)=O + [H] (hydrogen atom), 406
C-H: [CH2]OCNS(=O)(=O)CC(N)=O + [H] (hydrogen atom), 409
C-H: COCNS(=O)(=O)[CH]C(N)=O + [H] (hydrogen atom), 418
C-N: COCNS(=O)(=O)C[C]=O + [NH2] (amino radical), 425
N-H: COC[N]S(=O)(=O)CC(N)=O + [H] (hydrogen atom), 438
N-H: COCNS(=O)(=O)CC([NH])=O + [H] (hydrogen atom), 477

**COCNS(=O)(=O)CC1CC1**

C-S: COCN[S](=O)=O + [CH2]C1CC1, 306
N-S: COC[NH] + O=[S](=O)CC1CC1, 316
C-O: [CH3] (methyl radical) + [O]CNS(=O)(=O)CC1CC1, 352
C-O: C[O] (methoxy radical) + [CH2]NS(=O)(=O)CC1CC1, 358
C-N: [CH2]OC + [NH]S(=O)(=O)CC1CC1, 374
C-H: CO[CH]NS(=O)(=O)CC1CC1 + [H] (hydrogen atom), 399
C-H: [CH2]OCNS(=O)(=O)CC1CC1 + [H] (hydrogen atom), 406
C-H: COCNS(=O)(=O)[CH]C1CC1 + [H] (hydrogen atom), 408
C-C: [CH2]S(=O)(=O)NCOC + [CH]1CC1, 426
N-H: COC[N]S(=O)(=O)CC1CC1 + [H] (hydrogen atom), 430
C-H: COCNS(=O)(=O)C[C]1CC1 + [H] (hydrogen atom), 449
C-H: COCNS(=O)(=O)CC1[CH]C1 + [H] (hydrogen atom), 456

**COCNS(=O)(=O)CC=O**

C-S: COCN[S](=O)=O + [CH2]C=O, 274
N-S: COC[NH] + O=CC[S](=O)=O, 324
C-C: [CH2]S(=O)(=O)NCOC + [CH]=O (formyl radical), 348
C-O: C[O] (methoxy radical) + [CH2]NS(=O)(=O)CC=O, 356
C-O: [CH3] (methyl radical) + [O]CNS(=O)(=O)CC=O, 360
C-H: COCNS(=O)(=O)C[C]=O + [H] (hydrogen atom), 373
C-N: [CH2]OC + [NH]S(=O)(=O)CC=O, 380
C-H: CO[CH]NS(=O)(=O)CC=O + [H] (hydrogen atom), 399
C-H: COCNS(=O)(=O)[CH]C=O + [H] (hydrogen atom), 400
C-H: [CH2]OCNS(=O)(=O)CC=O + [H] (hydrogen atom), 409
N-H: COC[N]S(=O)(=O)CC=O + [H] (hydrogen atom), 434